Computed length of the C:O bond by substituent (isolated molecules):

substituent: molecule; length of the C:O bond (Å)
chloro: O=[N+]([O-])c1cc(Cl)on1; 1.345
bromo: O=[N+]([O-])c1cc(Br)on1; 1.345
H: O=[N+]([O-])c1ccon1; 1.347
dimethylamino: CN(C)c1cc([N+](=O)[O-])no1; 1.349
mercapto: O=[N+]([O-])c1cc(S)on1; 1.349
methylthio: CSc1cc([N+](=O)[O-])no1; 1.351
benzyl: O=[N+]([O-])c1cc(Cc2ccccc2)on1; 1.353
formyl: O=Cc1cc([N+](=O)[O-])no1; 1.353
methyl: Cc1cc([N+](=O)[O-])no1; 1.353
aminomethyl: NCc1cc([N+](=O)[O-])no1; 1.353
isopropyl: CC(C)c1cc([N+](=O)[O-])no1; 1.354
tert-butyl: CC(C)(C)c1cc([N+](=O)[O-])no1; 1.354